# Electron affinities of radicals, computed (isolated molecules, 298.15 K, from a machine-learned potential, ±2 kJ/mol)

| radical | anion | electron affinity (kJ/mol) |
| --- | --- | --- |
| [NH]CC1CN(Cl)CCO1 | [NH-]CC1CN(Cl)CCO1 | 110 |
| FC(F)(F)OC1(F)CC[N]CCCC1Br | FC(F)(F)OC1(F)CC[N-]CCCC1Br | 148 |
| [CH2]C(=O)NCOCO | [CH2-]C(=O)NCOCO | 212 |
| [CH2]S(=O)(=O)c1cnc(-c2ccccc2)nc1 | [CH2-]S(=O)(=O)c1cnc(-c2ccccc2)nc1 | 270 |
| CC(=O)NCOC[O] | CC(=O)NCOC[O-] | 282 |
| CC(=O)[N]COCO | CC(=O)[N-]COCO | 324 |